# Heats of reaction, calculated (isolated molecules, 298.15 K, from a machine-learned potential, ±3 kJ/mol)

reaction,ΔH (kJ/mol),ΔG (kJ/mol)
C=CCNC=Cc1ccc(C)cc1 + ClCl = C=CCNC=Cc1ccc(C)cc1Cl + Cl,-126,-123
C=CCNC=Cc1ccc(C)cc1 + ClCl = C=CC(Cl)NC=Cc1ccc(C)cc1 + Cl,-138,-133
C=CCNC=Cc1ccc(C)cc1 + ClCl = C=CCNC=Cc1ccc(CCl)cc1 + Cl,-117,-112
C=CCNC=Cc1ccc(C)cc1 + Br = Cc1ccc(C=CNCCCBr)cc1,-75,-27
C=CCNC=Cc1ccccc1 + O[N+](=O)[O-] = C=CCNC=Cc1ccccc1[N+](=O)[O-] + O,-120,-113
C=CCNC=Cc1ccccc1 + O = OCCCNC=Cc1ccccc1,-35,14
C=CCNC=Cc1ccccc1 + O = C=CCNCC(O)c1ccccc1,-18,31
C=CCNC=Cc1ccccc1 + Cl = ClCCCNC=Cc1ccccc1,-66,-18
C=CCNC=Cc1ccco1 + C = C=C + CCNC=Cc1ccco1,24,18
C=CCNC=Cc1ccco1 + C = C=CCNC=C + Cc1ccco1,36,24
C=CCNC=Cc1ccco1 + Cl = ClCCCNC=Cc1ccco1,-60,-16
C=CCNC=Cc1ccco1 + O = C=CCNC(O)Cc1ccco1,-25,21
C=CCNC=Cc1ccncc1 + ClCl = C=CCNC=Cc1ccncc1Cl + Cl,-123,-120
C=CCNC=Cc1ccncc1 + Br = C=CCNC(Br)Cc1ccncc1,-60,-14
C=CCNC=Cc1ccncc1 + O = OCCCNC=Cc1ccncc1,-36,13
C=CCNC=Cc1ccncc1 + Cl = ClCCCNC=Cc1ccncc1,-66,-19
C=CNC(Br)C=C + N = C=CNC(N)C=C + Br,19,23
C=CNC(Br)C=C + [H][H] = C=CC(Br)NCC,-117,-82
C=CNC(Br)C=C + ClCl = C=CNC(Cl)(Br)C=C + Cl,-102,-100
C=CNC(Br)C=C + C=CC=C = C=CNC(Br)C1CC=CCC1,-170,-109
C=CNC(C#CC)C=C + ClCl = C=CNC(C#CCCl)C=C + Cl,-102,-98
C=CNC(C#CC)C=C + [H][H] = C=CNC(C#CC)CC,-131,-95
C=CNC(C#CC)C=C + O = C=CNC(C#CC)CCO,-38,6
C=CNC(C#CC)C=C + Br = C=CNC(C#CC)C(C)Br,-86,-40
C=CNC(C#N)C=C + [H][H] = C=CC(C#N)NCC,-112,-78
C=CNC(C#N)C=C + C = C=CCNC=C + CC#N,1,-5
C=CNC(C#N)C=C + O = C=CNC(C#N)CCO,-43,5
C=CNC(C#N)C=C + BrBr = C=CNC(C#N)C(Br)CBr,-117,-71
C=CNC(C)C=C + O = C=CNC(C)CCO,-39,11
C=CNC(C)C=C + O = C=CC(C)NC(C)O,-50,-4
C=CNC(C)C=C + BrBr = C=CNC(C)C(Br)CBr,-131,-82
C=CNC(C)C=C + C = C=C + C=CNC(C)C,18,14